Distorted molecules: calculated forces (hartree/bohr, ±0.00018) and positions (bohr); atoms in the order of the SMILES, hydrogens last

C[C@H](OS(C)(=O)=O)c1ccncc1

Energy above the relaxed shape: 0.0218 hartree

| atom | Fx (hartree/bohr) | Fy (hartree/bohr) | Fz (hartree/bohr) | x (bohr) | y (bohr) | z (bohr) |
| --- | --- | --- | --- | --- | --- | --- |
| C1 | -0.0128 | -0.0096 | 0.0191 | 1.514 | -3.677 | -1.603 |
| C2 | -0.0019 | 0.0087 | -0.0422 | -0.057 | -1.358 | -1.018 |
| O3 | 0.0043 | 0.0081 | -0.0032 | 1.558 | 0.875 | -1.375 |
| S4 | -0.0448 | 0.0165 | 0.0891 | 1.100 | 2.519 | -3.902 |
| C5 | 0.0333 | 0.0369 | -0.0158 | 3.519 | 4.572 | -3.515 |
| O6 | 0.0002 | 0.0067 | 0.0001 | -1.258 | 3.793 | -3.633 |
| O7 | 0.0188 | -0.0529 | -0.0799 | 1.412 | 0.960 | -5.930 |
| C8 | -0.0056 | -0.0204 | 0.0482 | -1.229 | -1.120 | 1.486 |
| C9 | 0.0269 | -0.0125 | -0.0466 | -1.077 | -3.027 | 3.369 |
| C10 | -0.0092 | 0.0412 | -0.0118 | -2.188 | -2.729 | 5.677 |
| N11 | -0.0171 | 0.0162 | -0.0062 | -3.422 | -0.633 | 6.286 |
| C12 | -0.0013 | -0.0234 | 0.0554 | -3.694 | 1.172 | 4.454 |
| C13 | 0.0154 | 0.0145 | -0.0664 | -2.598 | 1.024 | 2.193 |
| H14 | 0.0035 | -0.0062 | 0.0011 | 3.021 | -3.746 | -0.216 |
| H15 | 0.0080 | 0.0104 | 0.0024 | 0.327 | -5.404 | -1.487 |
| H16 | 0.0017 | 0.0065 | -0.0102 | 2.327 | -3.632 | -3.455 |
| H17 | 0.0044 | -0.0012 | 0.0058 | -1.576 | -1.203 | -2.448 |
| H18 | -0.0017 | -0.0155 | 0.0192 | 3.461 | 5.908 | -5.185 |
| H19 | -0.0035 | -0.0050 | -0.0042 | 3.354 | 5.664 | -1.770 |
| H20 | -0.0062 | 0.0001 | 0.0007 | 5.336 | 3.583 | -3.568 |
| H21 | -0.0104 | 0.0130 | 0.0021 | 0.032 | -4.763 | 2.991 |
| H22 | 0.0038 | -0.0282 | 0.0258 | -2.032 | -4.059 | 7.096 |
| H23 | -0.0079 | 0.0106 | 0.0053 | -4.749 | 2.795 | 4.979 |
| H24 | 0.0018 | -0.0144 | 0.0119 | -2.805 | 2.604 | 0.816 |

Bond to hydrogen, length, relaxed length, force on H away from its neighbour:
C1–H14 2.049 2.055 0.0035
C1–H15 2.099 2.060 -0.0129
C1–H16 2.023 2.054 0.0102
C2–H17 2.092 2.064 -0.0072
C5–H18 2.139 2.053 -0.0246
C5–H19 2.065 2.052 -0.0059
C5–H20 2.069 2.051 -0.0055
C9–H21 2.094 2.041 -0.0167
C10–H22 1.951 2.045 0.0383
C12–H23 2.006 2.045 0.0141
C13–H24 2.106 2.044 -0.0188

NC[C@H](C[SiH3])c1ccc(C(F)(F)F)cc1

Energy above the relaxed shape: 0.2836 hartree

| atom | Fx (hartree/bohr) | Fy (hartree/bohr) | Fz (hartree/bohr) | x (bohr) | y (bohr) | z (bohr) |
| --- | --- | --- | --- | --- | --- | --- |
| N1 | -0.0003 | -0.0031 | -0.1276 | 2.157 | 5.536 | 2.508 |
| C2 | -0.1756 | 0.0511 | 0.1288 | -0.303 | 4.530 | 2.049 |
| C3 | 0.0885 | -0.1510 | 0.0926 | -1.710 | 3.125 | 0.039 |
| C4 | 0.0168 | -0.0891 | 0.0616 | -4.336 | 2.289 | 0.232 |
| Si5 | -0.0038 | 0.0856 | -0.0410 | -5.685 | -0.034 | -2.129 |
| C6 | 0.0385 | -0.0459 | -0.0219 | 0.037 | 0.593 | -0.009 |
| C7 | -0.0308 | 0.0772 | -0.0361 | 1.545 | 0.060 | -2.211 |
| C8 | -0.0173 | -0.0852 | 0.1023 | 3.099 | -1.971 | -2.508 |
| C9 | 0.0428 | 0.0178 | -0.0098 | 2.970 | -3.789 | -0.360 |
| C10 | -0.0110 | 0.1370 | 0.1327 | 4.696 | -6.304 | -0.428 |
| F11 | 0.0107 | -0.0126 | 0.0035 | 3.722 | -8.022 | 1.094 |
| F12 | 0.0086 | -0.0775 | -0.1657 | 4.994 | -6.969 | -2.539 |
| F13 | -0.0329 | -0.0124 | 0.0166 | 7.222 | -5.648 | 0.306 |
| C14 | 0.0925 | -0.1410 | -0.0664 | 1.847 | -3.150 | 2.021 |
| C15 | -0.1516 | 0.2181 | -0.0179 | 0.413 | -1.306 | 2.124 |
| H16 | 0.0155 | 0.0295 | 0.0118 | 3.041 | 3.828 | 1.905 |
| H17 | 0.0295 | -0.0255 | 0.0639 | 2.085 | 6.638 | 0.569 |
| H18 | 0.0560 | -0.0106 | 0.0072 | -2.119 | 6.131 | 2.135 |
| H19 | 0.0161 | 0.0028 | -0.0473 | -0.980 | 3.715 | 4.096 |
| H20 | 0.0280 | 0.0652 | -0.1406 | -1.302 | 3.779 | -1.557 |
| H21 | 0.0002 | 0.0235 | -0.0380 | -4.434 | 1.103 | 2.191 |
| H22 | -0.0668 | 0.0700 | 0.0127 | -5.170 | 3.875 | 0.765 |
| H23 | -0.0071 | -0.0020 | 0.0082 | -8.432 | -0.021 | -2.253 |
| H24 | 0.0228 | -0.0549 | 0.0098 | -4.688 | -2.375 | -2.109 |
| H25 | -0.0049 | -0.0099 | 0.0189 | -4.929 | 1.084 | -4.760 |
| H26 | -0.0001 | -0.0341 | 0.0464 | 1.441 | 1.514 | -3.987 |
| H27 | 0.0139 | 0.0107 | -0.0405 | 4.193 | -2.838 | -3.888 |
| H28 | 0.0015 | -0.0119 | 0.0315 | 1.890 | -4.692 | 3.253 |
| H29 | 0.0204 | -0.0217 | 0.0044 | -0.943 | -0.631 | 3.589 |

Bond to hydrogen, length, relaxed length, force on H away from its neighbour:
N1–H16 2.016 1.913 -0.0217
N1–H17 2.231 1.912 -0.0691
C2–H18 2.422 2.063 -0.0487
C2–H19 2.305 2.063 -0.0477
C3–H20 1.772 2.069 0.1571
C4–H21 2.292 2.068 -0.0446
C4–H22 1.870 2.067 0.0928
Si5–H23 2.750 2.791 0.0067
Si5–H24 2.545 2.787 0.0595
Si5–H25 2.957 2.794 -0.0218
C7–H26 2.298 2.046 -0.0574
C8–H27 1.963 2.041 0.0315
C14–H28 1.974 2.042 0.0290
C15–H29 2.107 2.044 -0.0170

CO[C@H]1CCC=C1N(C)C

Energy above the relaxed shape: 0.0589 hartree

| atom | Fx (hartree/bohr) | Fy (hartree/bohr) | Fz (hartree/bohr) | x (bohr) | y (bohr) | z (bohr) |
| --- | --- | --- | --- | --- | --- | --- |
| C1 | -0.0172 | 0.0154 | 0.0199 | 2.794 | -2.932 | 2.214 |
| O2 | 0.0031 | -0.0259 | 0.0069 | 3.542 | -0.546 | 1.140 |
| C3 | 0.0517 | 0.0957 | 0.0200 | 2.048 | 0.106 | -0.991 |
| C4 | 0.0438 | -0.0319 | -0.0162 | 2.283 | -1.451 | -3.311 |
| C5 | -0.0635 | 0.0030 | -0.0601 | -0.205 | -2.704 | -3.494 |
| C6 | -0.0777 | -0.0610 | -0.0188 | -1.940 | -1.087 | -1.880 |
| C7 | 0.0497 | 0.0234 | -0.0233 | -0.714 | 0.315 | -0.280 |
| N8 | -0.0144 | 0.0507 | 0.0497 | -1.499 | 1.869 | 1.527 |
| C9 | -0.0046 | -0.0447 | -0.0358 | -4.203 | 2.091 | 1.934 |
| C10 | 0.0445 | -0.0891 | 0.0709 | -0.201 | 4.330 | 2.056 |
| H11 | 0.0187 | -0.0040 | -0.0113 | 0.892 | -2.692 | 3.176 |
| H12 | -0.0088 | 0.0010 | -0.0230 | 4.158 | -3.412 | 3.765 |
| H13 | 0.0078 | -0.0009 | 0.0097 | 2.564 | -4.352 | 0.712 |
| H14 | -0.0318 | -0.0433 | 0.0097 | 3.047 | 2.149 | -1.444 |
| H15 | -0.0250 | 0.0196 | 0.0011 | 3.958 | -2.832 | -3.165 |
| H16 | -0.0041 | 0.0003 | 0.0170 | 2.684 | -0.376 | -5.068 |
| H17 | 0.0158 | -0.0014 | 0.0362 | -0.988 | -2.661 | -5.581 |
| H18 | 0.0069 | -0.0152 | 0.0082 | -0.378 | -4.655 | -3.003 |
| H19 | 0.0424 | 0.0119 | -0.0106 | -4.087 | -1.557 | -1.675 |
| H20 | 0.0020 | 0.0329 | -0.0043 | -4.919 | 0.052 | 2.151 |
| H21 | 0.0015 | -0.0101 | 0.0135 | -5.108 | 3.028 | 0.254 |
| H22 | -0.0006 | 0.0100 | 0.0174 | -4.630 | 3.128 | 3.587 |
| H23 | -0.0326 | 0.0164 | -0.0069 | 1.904 | 3.807 | 2.296 |
| H24 | -0.0109 | 0.0517 | -0.0559 | -0.504 | 5.654 | 0.746 |
| H25 | 0.0033 | -0.0046 | -0.0141 | -0.859 | 4.996 | 3.938 |

Bond to hydrogen, length, relaxed length, force on H away from its neighbour:
C1–H11 2.145 2.063 -0.0221
C1–H12 2.120 2.051 -0.0227
C1–H13 2.080 2.068 -0.0073
C3–H14 2.319 2.060 -0.0537
C4–H15 2.176 2.057 -0.0316
C4–H16 2.098 2.058 -0.0149
C5–H17 2.229 2.060 -0.0395
C5–H18 2.019 2.066 0.0161
C6–H19 2.207 2.040 -0.0448
C9–H20 2.172 2.059 -0.0320
C9–H21 2.126 2.076 -0.0158
C9–H22 1.998 2.056 0.0197
C10–H23 2.182 2.054 -0.0361
C10–H24 1.887 2.074 0.0768
C10–H25 2.102 2.056 -0.0151

C=C[C@H](S)OC(=O)Cc1ccccc1

Energy above the relaxed shape: 0.1828 hartree

| atom | Fx (hartree/bohr) | Fy (hartree/bohr) | Fz (hartree/bohr) | x (bohr) | y (bohr) | z (bohr) |
| --- | --- | --- | --- | --- | --- | --- |
| C1 | 0.2626 | 0.0624 | 0.0932 | 0.688 | -3.324 | 4.679 |
| C2 | -0.3138 | -0.0599 | -0.0523 | -1.361 | -4.096 | 4.393 |
| C3 | 0.0281 | -0.0312 | -0.0189 | -2.987 | -3.617 | 2.001 |
| S4 | 0.0133 | 0.0245 | 0.0051 | -4.315 | -6.893 | 1.091 |
| O5 | -0.0199 | 0.0053 | -0.0068 | -1.272 | -2.595 | 0.153 |
| C6 | 0.2017 | -0.0402 | 0.0893 | -2.295 | -1.505 | -2.125 |
| O7 | -0.2051 | 0.0065 | -0.0486 | -4.329 | -1.562 | -2.544 |
| C8 | -0.0455 | 0.0768 | 0.0663 | -0.099 | -0.687 | -3.644 |
| C9 | 0.0344 | -0.0255 | 0.0436 | 1.161 | 1.560 | -2.565 |
| C10 | -0.0748 | 0.0606 | -0.0499 | 3.405 | 1.441 | -1.092 |
| C11 | 0.1822 | -0.1754 | 0.0460 | 4.317 | 3.685 | -0.115 |
| C12 | -0.0967 | 0.1740 | -0.0126 | 3.215 | 5.738 | 0.093 |
| C13 | 0.0177 | 0.0685 | 0.0401 | 0.899 | 5.882 | -1.383 |
| C14 | -0.0284 | 0.0579 | 0.0065 | -0.040 | 3.807 | -2.609 |
| H15 | 0.0186 | 0.0136 | -0.0170 | 1.778 | -2.624 | 3.192 |
| H16 | -0.0072 | 0.0093 | -0.0333 | 1.585 | -3.592 | 6.633 |
| H17 | 0.0135 | -0.0116 | 0.0084 | -2.755 | -4.597 | 5.819 |
| H18 | 0.0082 | 0.0040 | 0.0054 | -4.703 | -2.493 | 2.207 |
| H19 | -0.0047 | -0.0008 | -0.0043 | -5.962 | -5.884 | -0.510 |
| H20 | 0.0805 | -0.1002 | -0.0187 | 1.097 | -1.991 | -3.983 |
| H21 | -0.0354 | 0.0240 | -0.0855 | -0.879 | -0.092 | -5.222 |
| H22 | 0.0486 | -0.0682 | 0.0046 | 4.393 | -0.134 | -1.256 |
| H23 | -0.0647 | 0.0181 | -0.0213 | 6.526 | 3.304 | 0.796 |
| H24 | -0.0157 | -0.0292 | -0.0168 | 4.042 | 7.483 | 1.061 |
| H25 | 0.0100 | -0.0499 | -0.0059 | -0.017 | 7.912 | -1.356 |
| H26 | -0.0076 | -0.0133 | -0.0168 | -1.891 | 4.218 | -3.317 |

Bond to hydrogen, length, relaxed length, force on H away from its neighbour:
C1–H15 1.972 2.039 0.0279
C1–H16 2.167 2.040 -0.0342
C2–H17 2.056 2.046 -0.0005
C3–H18 2.062 2.057 -0.0041
S4–H19 2.509 2.529 0.0055
C8–H20 1.802 2.058 0.1295
C8–H21 1.858 2.054 0.0952
C10–H22 1.866 2.045 0.0829
C11–H23 2.420 2.044 -0.0699
C12–H24 2.160 2.042 -0.0371
C13–H25 2.227 2.042 -0.0497
C14–H26 2.024 2.045 0.0101

C=C(C)CC(=O)OC(=O)CO

Energy above the relaxed shape: 0.0116 hartree

| atom | Fx (hartree/bohr) | Fy (hartree/bohr) | Fz (hartree/bohr) | x (bohr) | y (bohr) | z (bohr) |
| --- | --- | --- | --- | --- | --- | --- |
| C1 | -0.0038 | 0.0086 | -0.0176 | 0.615 | 3.328 | 1.565 |
| C2 | 0.0224 | 0.0129 | -0.0120 | 1.053 | 0.973 | 2.339 |
| C3 | 0.0315 | -0.0300 | -0.0129 | -0.151 | -0.073 | 4.646 |
| C4 | -0.0031 | -0.0033 | 0.0370 | 3.059 | -0.631 | 0.969 |
| C5 | 0.0016 | 0.0182 | -0.0121 | 1.924 | -3.052 | 0.037 |
| O6 | 0.0002 | -0.0175 | 0.0028 | 2.779 | -5.092 | 0.322 |
| O7 | -0.0053 | 0.0145 | -0.0248 | -0.382 | -2.735 | -1.201 |
| C8 | -0.0055 | -0.0309 | 0.0442 | -0.612 | -0.831 | -3.096 |
| O9 | 0.0012 | 0.0032 | -0.0082 | 1.137 | 0.199 | -4.050 |
| C10 | -0.0003 | -0.0010 | -0.0127 | -3.377 | -0.383 | -3.570 |
| O11 | -0.0365 | -0.0133 | 0.0118 | -3.586 | 1.391 | -5.548 |
| H12 | -0.0015 | -0.0033 | 0.0079 | 1.509 | 4.073 | -0.147 |
| H13 | 0.0035 | -0.0041 | 0.0032 | -0.786 | 4.563 | 2.422 |
| H14 | -0.0066 | -0.0044 | 0.0065 | -1.022 | -1.847 | 4.093 |
| H15 | -0.0211 | 0.0175 | 0.0139 | -1.481 | 1.189 | 5.372 |
| H16 | -0.0084 | 0.0026 | -0.0030 | 1.325 | -0.531 | 6.050 |
| H17 | -0.0023 | 0.0056 | -0.0041 | 4.005 | 0.330 | -0.558 |
| H18 | -0.0078 | 0.0042 | -0.0089 | 4.519 | -1.221 | 2.361 |
| H19 | 0.0053 | -0.0008 | -0.0026 | -4.287 | 0.303 | -1.835 |
| H20 | 0.0058 | 0.0101 | 0.0014 | -4.284 | -2.207 | -4.071 |
| H21 | 0.0308 | 0.0113 | -0.0096 | -1.944 | 1.881 | -5.947 |

Bond to hydrogen, length, relaxed length, force on H away from its neighbour:
C1–H12 2.070 2.044 -0.0084
C1–H13 2.055 2.043 -0.0035
C3–H14 2.052 2.063 0.0049
C3–H15 1.972 2.055 0.0305
C3–H16 2.088 2.063 -0.0085
C4–H17 2.037 2.056 0.0046
C4–H18 2.102 2.058 -0.0125
C10–H19 2.076 2.067 -0.0048
C10–H20 2.098 2.063 -0.0116
O11–H21 1.759 1.822 0.0341

COc1ccc(/C=C/N(C)CCF)cc1

Energy above the relaxed shape: 0.0581 hartree

| atom | Fx (hartree/bohr) | Fy (hartree/bohr) | Fz (hartree/bohr) | x (bohr) | y (bohr) | z (bohr) |
| --- | --- | --- | --- | --- | --- | --- |
| C1 | 0.0573 | 0.0571 | -0.0213 | 0.696 | 7.160 | 8.029 |
| O2 | -0.0063 | 0.0199 | 0.0486 | 0.636 | 7.374 | 5.258 |
| C3 | 0.0060 | -0.0199 | -0.0183 | 0.064 | 5.228 | 4.085 |
| C4 | -0.0148 | -0.0139 | -0.0140 | -0.081 | 2.900 | 5.234 |
| C5 | 0.0194 | 0.0074 | 0.0203 | -0.626 | 0.755 | 3.730 |
| C6 | -0.0255 | -0.0105 | -0.0313 | -0.705 | 0.935 | 1.158 |
| C7 | 0.0223 | 0.0473 | -0.0157 | -1.277 | -1.387 | -0.334 |
| C8 | 0.0248 | 0.0067 | -0.0426 | -0.733 | -1.615 | -2.789 |
| N9 | -0.0355 | 0.0096 | 0.0120 | -1.050 | -3.712 | -4.346 |
| C10 | 0.0341 | 0.0243 | 0.0223 | -2.361 | -5.856 | -3.281 |
| C11 | -0.0637 | 0.0259 | -0.0378 | 0.668 | -4.128 | -6.398 |
| C12 | 0.0388 | 0.0424 | -0.0892 | 3.058 | -5.195 | -5.494 |
| F13 | 0.0014 | -0.0644 | 0.0267 | 2.575 | -7.472 | -4.718 |
| C14 | 0.0076 | -0.0120 | 0.0434 | -0.583 | 3.341 | -0.017 |
| C15 | 0.0100 | 0.0461 | 0.0041 | -0.161 | 5.422 | 1.445 |
| H16 | -0.0078 | -0.0310 | -0.0169 | 1.056 | 9.175 | 8.781 |
| H17 | -0.0134 | -0.0022 | 0.0026 | 2.424 | 6.095 | 8.511 |
| H18 | -0.0267 | -0.0171 | 0.0061 | -0.967 | 6.508 | 8.865 |
| H19 | 0.0019 | -0.0040 | 0.0128 | 0.069 | 2.729 | 7.224 |
| H20 | -0.0036 | 0.0039 | 0.0019 | -0.666 | -1.114 | 4.576 |
| H21 | -0.0193 | -0.0381 | 0.0293 | -2.152 | -2.865 | 0.537 |
| H22 | -0.0069 | -0.0141 | 0.0191 | 0.165 | -0.048 | -3.917 |
| H23 | -0.0025 | -0.0215 | -0.0144 | -2.688 | -7.225 | -4.673 |
| H24 | -0.0286 | 0.0108 | 0.0020 | -4.027 | -5.285 | -2.355 |
| H25 | 0.0037 | -0.0223 | 0.0029 | -1.190 | -6.445 | -1.708 |
| H26 | 0.0308 | 0.0104 | 0.0352 | -0.444 | -5.271 | -7.975 |
| H27 | 0.0201 | -0.0072 | 0.0028 | 0.697 | -2.253 | -7.326 |
| H28 | -0.0151 | -0.0087 | 0.0325 | 4.391 | -5.166 | -7.268 |
| H29 | 0.0056 | 0.0087 | 0.0190 | 3.934 | -4.043 | -4.108 |
| H30 | -0.0043 | 0.0026 | -0.0425 | -0.839 | 3.531 | -1.930 |
| H31 | -0.0096 | -0.0362 | 0.0005 | 0.145 | 7.460 | 0.777 |

Bond to hydrogen, length, relaxed length, force on H away from its neighbour:
C1–H16 2.181 2.051 -0.0358
C1–H17 2.086 2.062 -0.0094
C1–H18 1.972 2.063 0.0308
C4–H19 2.003 2.039 0.0132
C5–H20 2.052 2.047 -0.0027
C7–H21 1.926 2.044 0.0513
C8–H22 2.129 2.049 -0.0234
C10–H23 1.980 2.054 0.0254
C10–H24 1.990 2.059 0.0280
C10–H25 2.048 2.069 0.0108
C11–H26 2.243 2.061 -0.0453
C11–H27 2.092 2.067 -0.0074
C12–H28 2.219 2.060 -0.0352
C12–H29 2.004 2.060 0.0206
C14–H30 1.939 2.043 0.0427
C15–H31 2.166 2.045 -0.0356